**Bonds broken and formed (computed, gas phase, 298.15 K, bond dissociation enthalpies in kJ/mol, machine-learned potential, ±2 kJ/mol)**

CCCC(C)N[N+](=O)[O-] + ClCl → CCl + CC(CCCl)N[N+](=O)[O-]; broken C-C in CCCC(C)N[N+](=O)[O-] 373.4, Cl-Cl in ClCl 242.0; formed C-Cl in CCl 349.7, C-Cl in CC(CCCl)N[N+](=O)[O-] 351.8; ΔH 615.4 - 701.5 = -86.1 kJ/mol